## Reaction enthalpies from bond strengths (computed, gas phase, 298.15 K, bond dissociation enthalpies in kcal/mol, ±0.6 kcal/mol)

CC(=O)NCNCC(C)(C)C + ClCl -> CCl + CC(=O)NCNCC(C)(C)Cl; broken C-C in CC(=O)NCNCC(C)(C)C 87.2, Cl-Cl in ClCl 57.8; formed C-Cl in CCl 83.6, C-Cl in CC(=O)NCNCC(C)(C)Cl 84.6; ΔH 145.0 - 168.2 = -23.2 kcal/mol

COC1C(=O)NC(=O)C1CC#N + F -> COC1C(=O)NC(=O)C1F + CC#N; broken C-C in COC1C(=O)NC(=O)C1CC#N 79.3, F-H in F 136.3; formed C-F in COC1C(=O)NC(=O)C1F 104.1, C-H in CC#N 96.3; ΔH 215.6 - 200.4 = 15.2 kcal/mol